**Geometry, computed (isolated molecules, Å, at the energy minimum)**

C#CC[C@@H](F)c1ccccc1, C10H9F

Rotational constants (GHz): 1.610, 0.868, 0.655

20
C#CC[C@@H](F)c1ccccc1
C -2.7429 1.4457 -1.1777
C -1.7770 1.8022 -0.5524
C -0.5842 2.2213 0.1763
C 0.6667 1.4955 -0.3139
F 1.7454 2.0917 0.3328
C 0.6547 0.0236 -0.0217
C 0.2665 -0.8812 -1.0049
C 0.2135 -2.2424 -0.7240
C 0.5585 -2.7051 0.5403
C 0.9538 -1.8033 1.5237
C 0.9980 -0.4427 1.2459
H -3.6033 1.1342 -1.7157
H -0.7059 2.0251 1.2423
H -0.4282 3.2925 0.0472
H 0.7973 1.6667 -1.3829
H 0.0022 -0.5198 -1.9899
H -0.0892 -2.9388 -1.4929
H 0.5251 -3.7632 0.7578
H 1.2314 -2.1606 2.5051
H 1.3175 0.2586 2.0043

C[C@@H](Oc1ccccc1)[C@@H](C)c1cnccn1, C14H16N2O

Rotational constants (GHz): 0.709, 0.324, 0.261

33
C[C@@H](Oc1ccccc1)[C@@H](C)c1cnccn1
C -0.0704 -2.0764 -1.6893
C -0.1328 -1.1534 -0.4871
O -0.4041 0.1852 -0.9086
C 0.6219 0.9503 -1.3738
C 0.2776 2.2567 -1.7277
C 1.2450 3.1255 -2.2044
C 2.5685 2.7081 -2.3358
C 2.9046 1.4107 -1.9813
C 1.9414 0.5235 -1.5016
C -1.2618 -1.4967 0.4818
C -1.1367 -2.9196 1.0202
C -1.2603 -0.5021 1.6131
C -2.3167 0.3875 1.8129
N -2.3339 1.2756 2.8040
C -1.2672 1.2722 3.6050
C -0.2089 0.3942 3.4123
N -0.1978 -0.4970 2.4209
H 0.2656 -3.0710 -1.4023
H 0.6212 -1.6865 -2.4334
H -1.0554 -2.1567 -2.1493
H 0.8036 -1.1710 0.0765
H -0.7511 2.5673 -1.6135
H 0.9661 4.1350 -2.4717
H 3.3221 3.3861 -2.7087
H 3.9264 1.0706 -2.0760
H 2.2336 -0.4813 -1.2397
H -2.2028 -1.3905 -0.0643
H -1.9313 -3.1234 1.7366
H -1.2078 -3.6540 0.2206
H -0.1834 -3.0438 1.5323
H -3.1682 0.3804 1.1444
H -1.2562 1.9866 4.4169
H 0.6494 0.4080 4.0710

CO[C@@H](Cn1ccnc1OC(=O)c1cnnnc1)OC(F)(F)F, C11H10F3N5O4

Rotational constants (GHz): 0.316, 0.225, 0.152

33
CO[C@@H](Cn1ccnc1OC(=O)c1cnnnc1)OC(F)(F)F
C 3.5477 0.5909 1.3869
O 2.9208 -0.4576 0.6547
C 1.5633 -0.4950 0.8031
C 0.9973 -1.4709 -0.2100
N 1.0381 -0.9182 -1.5426
C 1.9256 -1.2079 -2.5590
C 1.5579 -0.4178 -3.6090
N 0.4679 0.3631 -3.2749
C 0.2078 0.0233 -2.0521
O -0.7586 0.6075 -1.2694
C -1.8979 -0.1153 -1.0811
O -2.0503 -1.2404 -1.4587
C -2.9021 0.6651 -0.3194
C -2.7438 1.9840 0.0626
N -3.6855 2.6280 0.7583
N -4.7986 1.9995 1.0944
N -5.0178 0.7375 0.7550
C -4.0936 0.0734 0.0606
O 1.2434 -1.0014 2.1229
C 0.2867 -0.3334 2.7781
F -0.8630 -0.2780 2.0807
F 0.6292 0.9344 3.0327
F 0.0500 -0.9407 3.9207
H 4.5979 0.5661 1.1192
H 3.1199 1.5563 1.1106
H 3.4353 0.4331 2.4582
H 1.1168 0.4993 0.6987
H 1.5967 -2.3778 -0.1871
H -0.0274 -1.7245 0.0499
H 2.7118 -1.9280 -2.4275
H 2.0064 -0.3574 -4.5837
H -1.8611 2.5562 -0.1822
H -4.3211 -0.9532 -0.1905

CN(C)CSSCc1ccccc1, C10H15NS2

Rotational constants (GHz): 0.869, 0.452, 0.379

28
CN(C)CSSCc1ccccc1
C -1.4353 -2.0690 1.4896
N -1.1274 -2.2284 0.0809
C -0.8250 -3.6090 -0.2449
C -0.1515 -1.3064 -0.3961
S 1.5770 -1.4615 0.2960
S 1.5731 -0.2317 1.9149
C 2.0969 1.3690 1.2001
C 1.1286 1.8867 0.1857
C -0.0800 2.4595 0.5877
C -1.0166 2.8660 -0.3524
C -0.7581 2.7012 -1.7115
C 0.4453 2.1403 -2.1205
C 1.3847 1.7362 -1.1755
H -1.6560 -1.0239 1.6987
H -2.3091 -2.6718 1.7320
H -0.6054 -2.3812 2.1377
H -0.6403 -3.7013 -1.3143
H 0.0537 -3.9837 0.2967
H -1.6803 -4.2313 0.0127
H -0.4629 -0.2831 -0.1991
H -0.0093 -1.4447 -1.4681
H 2.1624 2.0289 2.0667
H 3.0922 1.2456 0.7783
H -0.2894 2.5712 1.6442
H -1.9484 3.3078 -0.0282
H -1.4896 3.0121 -2.4440
H 0.6538 2.0138 -3.1737
H 2.3168 1.2887 -1.4936

C#CC/C=C/Cc1ccc(C#N)cc1, C13H11N

Rotational constants (GHz): 1.909, 0.271, 0.260

25
C#CC/C=C/Cc1ccc(C#N)cc1
C 3.2059 -2.5015 3.1146
C 2.1812 -1.8831 2.9746
C 0.9432 -1.1318 2.7871
C 0.6910 -0.6848 1.3712
C 1.4946 -0.9270 0.3384
C 1.2499 -0.4842 -1.0800
C -0.0242 0.2854 -1.2767
C -0.0449 1.6726 -1.1313
C -1.2226 2.3893 -1.2846
C -2.4068 1.7136 -1.5836
C -3.6287 2.4468 -1.7457
N -4.6162 3.0382 -1.8752
C -2.4025 0.3253 -1.7280
C -1.2156 -0.3760 -1.5741
H 4.1070 -3.0459 3.2499
H 0.9569 -0.2570 3.4414
H 0.1031 -1.7429 3.1246
H -0.2265 -0.1261 1.2256
H 2.4078 -1.4871 0.5060
H 2.0963 0.1251 -1.4069
H 1.2461 -1.3659 -1.7257
H 0.8726 2.1958 -0.8965
H -1.2324 3.4642 -1.1782
H -3.3224 -0.1908 -1.9608
H -1.2126 -1.4522 -1.6862

NC(=O)[C@@]1(/C=N/O)CSC[C@@H]2CCCS[C@@H]2N[C@H]1B(O)O, C11H20BN3O4S2

Rotational constants (GHz): 0.391, 0.210, 0.186

41
NC(=O)[C@@]1(/C=N/O)CSC[C@@H]2CCCS[C@@H]2N[C@H]1B(O)O
N -0.9741 -1.6282 -3.6995
C -1.2280 -1.0055 -2.5240
O -2.3576 -0.8377 -2.0993
C -0.0437 -0.3932 -1.7539
C 1.3133 -0.8599 -2.2068
N 1.6276 -2.0945 -2.1806
O 2.9343 -2.3025 -2.6218
C -0.1610 1.1120 -2.0767
S 1.1553 2.2251 -1.5066
C 1.6033 1.6627 0.1534
C 0.5535 1.8177 1.2635
C 0.9703 1.0177 2.4993
C 0.1250 1.3398 3.7283
C -1.3526 1.0671 3.4963
S -2.0292 2.0741 2.1580
C -0.8918 1.5487 0.8362
N -1.2051 0.1675 0.4864
C -0.2894 -0.7176 -0.2278
B -0.8036 -2.2282 0.0481
O -1.6775 -2.4274 1.0628
O -0.3663 -3.3161 -0.6301
H -1.7569 -2.0841 -4.1355
H -0.0555 -1.9795 -3.8946
H 2.0430 -0.1194 -2.5302
H 3.0584 -3.2479 -2.5032
H -0.1261 1.2385 -3.1616
H -1.1365 1.4546 -1.7478
H 2.4534 2.3043 0.3939
H 2.0009 0.6515 0.0959
H 0.5489 2.8761 1.5353
H 0.9005 -0.0527 2.2873
H 2.0206 1.2276 2.7152
H 0.2571 2.3897 3.9986
H 0.4705 0.7380 4.5718
H -1.9446 1.3158 4.3757
H -1.5178 0.0145 3.2637
H -1.1228 2.2601 0.0384
H -2.1167 0.1317 0.0448
H 0.6779 -0.6641 0.2690
H -1.8984 -1.5643 1.4336
H 0.3415 -3.1121 -1.2556